Enthalpies of homolysis of C=COCC=CC#CC (calculated, gas phase, 298.15 K, machine-learned potential, ±2 kJ/mol)

| bond | radicals formed | enthalpy of homolysis (kJ/mol) |
| --- | --- | --- |
| C-O | vinyl radical ([CH]=C) + CC#CC=CC[O] | 422.3 |
| C-O | C=C[O] + [CH2]C=CC#CC | 193.9 |
| C-C | [CH2]OC=C + [CH]=CC#CC | 424.4 |
| C-C | [CH]=CCOC=C + [C]#CC | 579.7 |
| C-C | [C]#CC=CCOC=C + methyl radical ([CH3]) | 515.3 |
| C-H | [CH]=COCC=CC#CC + hydrogen atom ([H]) | 472.2 |
| C-H | C=[C]OCC=CC#CC + hydrogen atom ([H]) | 459.9 |
| C-H | C=CO[CH]C=CC#CC + hydrogen atom ([H]) | 330.6 |
| C-H | C=COC[C]=CC#CC + hydrogen atom ([H]) | 468.6 |
| C-H | C=COCC=[C]C#CC + hydrogen atom ([H]) | 425.6 |
| C-H | [CH2]C#CC=CCOC=C + hydrogen atom ([H]) | 367.0 |